Bond lengths and angles (calculated, gas phase, atoms numbered as in the SMILES, hydrogens last)

NC[C@@H](F)CF:

| bond | length (Å) |
| --- | --- |
| N1-C2 | 1.459 |
| C2-C3 | 1.511 |
| C3-F4 | 1.395 |
| C3-C5 | 1.505 |
| C5-F6 | 1.385 |

| angle | value (degrees) |
| --- | --- |
| N1-C2-C3 | 110.0 |
| C2-C3-F4 | 108.1 |
| C2-C3-C5 | 113.2 |
| F4-C3-C5 | 108.4 |
| C3-C5-F6 | 109.4 |

COC(=O)Cc1snc(Cl)c1C(=O)OC:

| bond | length (Å) |
| --- | --- |
| C1-O2 | 1.433 |
| O2-C3 | 1.336 |
| C3=O4 | 1.202 |
| C3-C5 | 1.515 |
| C5-C6 | 1.491 |
| C6:S7 | 1.694 |
| S7:N8 | 1.642 |
| N8:C9 | 1.309 |
| C9-Cl10 | 1.713 |
| C9:C11 | 1.430 |
| C11-C12 | 1.478 |
| C12=O13 | 1.210 |
| C12-O14 | 1.330 |
| O14-C15 | 1.434 |
| C11:C6 | 1.379 |

| angle | value (degrees) |
| --- | --- |
| C1-O2-C3 | 114.3 |
| O2-C3-O4 | 124.4 |
| O2-C3-C5 | 109.9 |
| O4-C3-C5 | 125.6 |
| C3-C5-C6 | 112.3 |
| C5-C6-S7 | 122.1 |
| C5-C6-C11 | 129.2 |
| S7-C6-C11 | 108.7 |
| C6-S7-N8 | 96.3 |
| S7-N8-C9 | 108.6 |
| N8-C9-Cl10 | 117.5 |
| N8-C9-C11 | 117.2 |
| Cl10-C9-C11 | 125.3 |
| C9-C11-C12 | 129.9 |

C1CC[C@@H]2CCC[C@@]23CCCC[C@@H]3C1:

| bond | length (Å) |
| --- | --- |
| C1-C2 | 1.528 |
| C2-C3 | 1.528 |
| C3-C4 | 1.531 |
| C4-C5 | 1.547 |
| C5-C6 | 1.545 |
| C6-C7 | 1.533 |
| C7-C8 | 1.539 |
| C8-C9 | 1.544 |
| C9-C10 | 1.523 |
| C10-C11 | 1.521 |
| C11-C12 | 1.522 |
| C12-C13 | 1.534 |
| C13-C14 | 1.534 |
| C14-C1 | 1.527 |
| C8-C4 | 1.551 |
| C13-C8 | 1.548 |

| angle | value (degrees) |
| --- | --- |
| C2-C1-C14 | 114.2 |
| C1-C2-C3 | 114.1 |
| C2-C3-C4 | 113.8 |
| C3-C4-C5 | 110.6 |
| C3-C4-C8 | 117.2 |
| C5-C4-C8 | 103.9 |
| C4-C5-C6 | 106.8 |
| C5-C6-C7 | 105.4 |
| C6-C7-C8 | 104.9 |
| C7-C8-C9 | 109.8 |
| C7-C8-C4 | 102.0 |
| C7-C8-C13 | 114.1 |
| C9-C8-C4 | 106.5 |
| C9-C8-C13 | 107.6 |

O=C(O[C@@H]1c2nccnc2[C@@H]2CCCC[C@@H]12)n1cncn1:

| bond | length (Å) |
| --- | --- |
| O1=C2 | 1.198 |
| C2-O3 | 1.323 |
| O3-C4 | 1.434 |
| C4-C5 | 1.509 |
| C5:N6 | 1.320 |
| N6:C7 | 1.343 |
| C7:C8 | 1.390 |
| C8:N9 | 1.343 |
| N9:C10 | 1.324 |
| C10-C11 | 1.500 |
| C11-C12 | 1.515 |
| C12-C13 | 1.532 |
| C13-C14 | 1.532 |
| C14-C15 | 1.533 |
| C15-C16 | 1.514 |
| C2-N17 | 1.408 |
| N17:C18 | 1.359 |
| C18:N19 | 1.307 |
| N19:C20 | 1.371 |
| C20:N21 | 1.313 |
| C16-C4 | 1.523 |
| N21:N17 | 1.362 |
| C10:C5 | 1.400 |
| C16-C11 | 1.539 |

| angle | value (degrees) |
| --- | --- |
| O1-C2-O3 | 128.0 |
| O1-C2-N17 | 121.5 |
| O3-C2-N17 | 110.5 |
| C2-O3-C4 | 115.1 |
| O3-C4-C5 | 111.9 |
| O3-C4-C16 | 110.1 |
| C5-C4-C16 | 101.4 |
| C4-C5-N6 | 126.4 |
| C4-C5-C10 | 109.7 |
| N6-C5-C10 | 123.9 |
| C5-N6-C7 | 113.7 |
| N6-C7-C8 | 122.7 |
| C7-C8-N9 | 123.1 |
| C8-N9-C10 | 114.0 |